**Calculated electron affinities of radicals (gas phase, 298.15 K, ±3 kJ/mol)**

radical: anion, electron affinity (kJ/mol)
[CH2]C(=O)CC=Cc1cccc([N+](=O)[O-])c1: [CH2-]C(=O)CC=Cc1cccc([N+](=O)[O-])c1, 237.4
CC(=O)[CH]C=Cc1cccc([N+](=O)[O-])c1: CC(=O)[CH-]C=Cc1cccc([N+](=O)[O-])c1, 228.4
[CH2]C(=O)Cc1cccc(C=CF)c1: [CH2-]C(=O)Cc1cccc(C=CF)c1, 209.3
CC(=O)[CH]c1cccc(C=CF)c1: CC(=O)[CH-]c1cccc(C=CF)c1, 216.9
[CH2]C(=O)NC=Cc1cccc(-c2cccs2)c1: [CH2-]C(=O)NC=Cc1cccc(-c2cccs2)c1, 213.7
CC(=O)[N]C=Cc1cccc(-c2cccs2)c1: CC(=O)[N-]C=Cc1cccc(-c2cccs2)c1, 250.8